Molecules relaxed and distorted: calculated positions (nm); atoms in the order of the SMILES, hydrogens last

**O=C(CO)/N=C\C(F)F**

489.1 kJ/mol higher:
atom  x (nm)   y (nm)   z (nm)
O1    -0.0267  0.0640   -0.1654
C2    0.0531   0.0353   -0.0778
C3    0.1341   0.1309   0.0028
O4    0.1137   0.2760   -0.0184
N5    0.0580   -0.1061  -0.0540
C6    -0.0215  -0.1755  -0.0108
C7    -0.1626  -0.1362  0.0461
F8    -0.1923  -0.2157  0.1329
F9    -0.1195  0.0063   0.1299
H10   0.2522   0.0989   -0.0174
H11   0.1180   0.1016   0.1190
H12   0.0331   0.2695   -0.1189
H13   0.0014   -0.2706  0.0199
H14   -0.2191  -0.1200  -0.0288

Relaxed:
atom  x (nm)   y (nm)   z (nm)
O1    -0.0318  0.0759   -0.1581
C2    0.0465   0.0384   -0.0740
C3    0.1340   0.1340   0.0028
O4    0.1055   0.2663   -0.0320
N5    0.0711   -0.0978  -0.0495
C6    -0.0158  -0.1715  0.0052
C7    -0.1503  -0.1239  0.0561
F8    -0.1993  -0.2172  0.1410
F9    -0.1350  -0.0083  0.1251
H10   0.2382   0.1090   -0.0187
H11   0.1172   0.1174   0.1096
H12   0.0383   0.2623   -0.1012
H13   0.0039   -0.2776  0.0168
H14   -0.2227  -0.1070  -0.0234

**C=C(C#CC)CO/C=C\[Si](C)(C)C**

Relaxed:
atom  x (nm)   y (nm)   z (nm)
C1    0.0662   -0.1545  0.1594
C2    0.0340   -0.0428  0.2256
C3    0.0440   -0.0315  0.3678
C4    0.0502   -0.0145  0.4874
C5    0.0592   0.0023   0.6320
C6    -0.0150  0.0823   0.1567
O7    -0.0246  0.0688   0.0165
C8    -0.1377  0.0073   -0.0286
C9    -0.1532  -0.0226  -0.1578
Si10  -0.0253  0.0112   -0.2889
C11   -0.0938  -0.0485  -0.4522
C12   0.0103   0.1943   -0.2986
C13   0.1325   -0.0806  -0.2493
H14   0.1012   -0.2415  0.2126
H15   0.0579   -0.1591  0.0518
H16   0.0080   -0.0789  0.6832
H17   0.0136   0.0962   0.6629
H18   0.1631   0.0028   0.6643
H19   0.0551   0.1636   0.1752
H20   -0.1116  0.1116   0.1988
H21   -0.2118  -0.0131  0.0482
H22   -0.2481  -0.0688  -0.1828
H23   -0.1867  0.0031   -0.4770
H24   -0.1146  -0.1556  -0.4497
H25   -0.0228  -0.0301  -0.5330
H26   0.0474   0.2308   -0.2028
H27   0.0857   0.2155   -0.3747
H28   -0.0796  0.2508   -0.3237
H29   0.1155   -0.1884  -0.2458
H30   0.1719   -0.0492  -0.1526
H31   0.2089   -0.0613  -0.3248

1127.6 kJ/mol higher:
atom  x (nm)   y (nm)   z (nm)
C1    0.0713   -0.1521  0.1693
C2    0.0288   -0.0457  0.2084
C3    0.0272   -0.0277  0.3831
C4    0.0590   -0.0113  0.4958
C5    0.0536   0.0070   0.6274
C6    -0.0224  0.0808   0.1470
O7    -0.0401  0.0704   0.0355
C8    -0.1452  0.0065   -0.0184
C9    -0.1520  -0.0173  -0.1533
Si10  -0.0262  0.0109   -0.2869
C11   -0.0929  -0.0299  -0.4427
C12   -0.0038  0.1960   -0.2976
C13   0.1241   -0.0608  -0.2489
H14   0.1171   -0.2421  0.2169
H15   0.0619   -0.1652  0.0619
H16   0.0138   -0.0826  0.6613
H17   0.0335   0.0778   0.6673
H18   0.1632   0.0121   0.6615
H19   0.0488   0.1791   0.1689
H20   -0.1096  0.1136   0.1823
H21   -0.2148  -0.0133  0.0390
H22   -0.2430  -0.0672  -0.1997
H23   -0.1887  0.0103   -0.4817
H24   -0.1163  -0.1462  -0.4357
H25   -0.0114  -0.0277  -0.5476
H26   0.0497   0.2464   -0.2052
H27   0.0746   0.2076   -0.3678
H28   -0.0813  0.2599   -0.3230
H29   0.1169   -0.1905  -0.2415
H30   0.1620   -0.0668  -0.1630
H31   0.1898   -0.0695  -0.3240

**C/C=C/C(=O)OCC1CC1**

Relaxed:
atom  x (nm)   y (nm)   z (nm)
C1    0.3844   -0.1350  0.1603
C2    0.2386   -0.1269  0.1306
C3    0.1730   -0.0139  0.1037
C4    0.0279   -0.0162  0.0758
O5    -0.0412  -0.1152  0.0733
O6    -0.0175  0.1087   0.0541
C7    -0.1574  0.1213   0.0224
C8    -0.1791  0.1247   -0.1254
C9    -0.1890  -0.0048  -0.2009
C10   -0.3122  0.0781   -0.1780
H11   0.4340   -0.2024  0.0904
H12   0.4318   -0.0373  0.1541
H13   0.4007   -0.1754  0.2602
H14   0.1813   -0.2190  0.1310
H15   0.2224   0.0822   0.1013
H16   -0.2117  0.0384   0.0673
H17   -0.1879  0.2147   0.0690
H18   -0.1331  0.2080   -0.1768
H19   -0.1778  -0.0955  -0.1436
H20   -0.1484  -0.0076  -0.3009
H21   -0.3841  0.0421   -0.1059
H22   -0.3545  0.1312   -0.2618

31.9 kJ/mol higher:
atom  x (nm)   y (nm)   z (nm)
C1    0.3819   -0.1327  0.1599
C2    0.2395   -0.1261  0.1295
C3    0.1759   -0.0126  0.1039
C4    0.0278   -0.0179  0.0732
O5    -0.0458  -0.1169  0.0735
O6    -0.0186  0.1107   0.0551
C7    -0.1554  0.1201   0.0199
C8    -0.1800  0.1283   -0.1257
C9    -0.1884  -0.0030  -0.2005
C10   -0.3101  0.0825   -0.1774
H11   0.4358   -0.2012  0.0887
H12   0.4306   -0.0361  0.1522
H13   0.3999   -0.1756  0.2583
H14   0.1792   -0.2200  0.1329
H15   0.2219   0.0800   0.0998
H16   -0.2103  0.0401   0.0691
H17   -0.1907  0.2159   0.0734
H18   -0.1320  0.2097   -0.1762
H19   -0.1762  -0.0950  -0.1446
H20   -0.1497  -0.0075  -0.3016
H21   -0.3833  0.0434   -0.1078
H22   -0.3534  0.1326   -0.2600

**C=C[C@@H](S/C=C/CN)C(=C)C**

42.1 kJ/mol higher:
atom  x (nm)   y (nm)   z (nm)
C1    -0.1819  -0.2408  0.2923
C2    -0.0813  -0.1776  0.2344
C3    -0.0897  -0.1030  0.1093
S4    -0.0685  0.0790   0.1457
C5    -0.0599  0.1442   -0.0193
C6    0.0254   0.2405   -0.0495
C7    0.0255   0.3037   -0.1819
N8    0.1628   0.3005   -0.2414
C9    0.0141   -0.1454  0.0081
C10   -0.0277  -0.1892  -0.1147
C11   0.1510   -0.1431  0.0446
H12   -0.1723  -0.2938  0.3877
H13   -0.2783  -0.2455  0.2480
H14   0.0135   -0.1650  0.2929
H15   -0.1892  -0.1153  0.0669
H16   -0.1345  0.1049   -0.0864
H17   0.0960   0.2727   0.0276
H18   0.0042   0.4110   -0.1704
H19   -0.0513  0.2628   -0.2414
H20   0.1619   0.3473   -0.3279
H21   0.1805   0.2007   -0.2596
H22   -0.1340  -0.1961  -0.1385
H23   0.0445   -0.2221  -0.1876
H24   0.1881   -0.0458  0.0715
H25   0.2162   -0.1686  -0.0400
H26   0.1774   -0.2077  0.1270

Relaxed:
atom  x (nm)   y (nm)   z (nm)
C1    -0.1823  -0.2405  0.2933
C2    -0.0803  -0.1748  0.2384
C3    -0.0898  -0.1023  0.1076
S4    -0.0689  0.0762   0.1470
C5    -0.0597  0.1427   -0.0148
C6    0.0254   0.2401   -0.0476
C7    0.0262   0.3059   -0.1817
N8    0.1601   0.2966   -0.2398
C9    0.0119   -0.1481  0.0064
C10   -0.0288  -0.1912  -0.1133
C11   0.1568   -0.1417  0.0441
H12   -0.1716  -0.2915  0.3879
H13   -0.2789  -0.2448  0.2446
H14   0.0153   -0.1706  0.2894
H15   -0.1899  -0.1155  0.0664
H16   -0.1317  0.1052   -0.0867
H17   0.0993   0.2743   0.0240
H18   0.0028   0.4120   -0.1705
H19   -0.0527  0.2618   -0.2438
H20   0.1641   0.3461   -0.3279
H21   0.1827   0.1999   -0.2589
H22   -0.1338  -0.1949  -0.1391
H23   0.0422   -0.2245  -0.1878
H24   0.1837   -0.0408  0.0755
H25   0.2195   -0.1703  -0.0400
H26   0.1788   -0.2087  0.1272

**O[C@H](CCl)[C@@H](O)C[SiH3]**

32.3 kJ/mol higher:
atom  x (nm)   y (nm)   z (nm)
O1    -0.2346  0.0929   -0.0290
C2    -0.1422  -0.0075  0.0210
C3    -0.1204  0.0148   0.1725
Cl4   -0.2757  0.0001   0.2529
C5    -0.0088  0.0148   -0.0560
O6    0.0363   0.1485   -0.0385
C7    0.0963   -0.0807  -0.0179
Si8   0.2577   -0.0457  -0.1233
H9    -0.3066  0.0942   0.0299
H10   -0.1824  -0.1056  0.0005
H11   -0.0565  -0.0631  0.2182
H12   -0.0795  0.1128   0.1950
H13   -0.0425  0.0003   -0.1571
H14   -0.0360  0.2087   -0.0605
H15   0.0719   -0.1810  -0.0377
H16   0.1305   -0.0662  0.0865
H17   0.3484   -0.1644  -0.1085
H18   0.2203   -0.0254  -0.2618
H19   0.3265   0.0749   -0.0727

Relaxed:
atom  x (nm)   y (nm)   z (nm)
O1    -0.2305  0.0916   -0.0283
C2    -0.1405  -0.0054  0.0228
C3    -0.1199  0.0126   0.1718
Cl4   -0.2772  0.0003   0.2565
C5    -0.0120  0.0150   -0.0569
O6    0.0361   0.1472   -0.0393
C7    0.1006   -0.0799  -0.0210
Si8   0.2559   -0.0460  -0.1214
H9    -0.3089  0.0918   0.0273
H10   -0.1783  -0.1064  0.0035
H11   -0.0565  -0.0651  0.2131
H12   -0.0790  0.1106   0.1940
H13   -0.0395  -0.0002  -0.1619
H14   -0.0375  0.2061   -0.0590
H15   0.0688   -0.1829  -0.0389
H16   0.1257   -0.0714  0.0849
H17   0.3465   -0.1622  -0.1092
H18   0.2193   -0.0293  -0.2635
H19   0.3269   0.0740   -0.0742

**NC(=O)CNC(=O)CCCO**

71.5 kJ/mol higher:
atom  x (nm)   y (nm)   z (nm)
N1    -0.2894  -0.1990  0.0688
C2    -0.1607  -0.1559  0.0429
O3    -0.0978  -0.1809  -0.0504
C4    -0.1072  -0.0764  0.1602
N5    -0.0071  0.0171   0.1159
C6    -0.0512  0.1169   0.0268
O7    -0.1732  0.1380   0.0115
C8    0.0544   0.1917   -0.0523
C9    0.1911   0.1350   -0.0667
C10   0.2034   0.0039   -0.1417
O11   0.1733   -0.1079  -0.0673
H12   -0.3339  -0.2524  -0.0119
H13   -0.3508  -0.1569  0.1345
H14   -0.0594  -0.1428  0.2269
H15   -0.1861  -0.0206  0.2125
H16   0.0916   -0.0190  0.0923
H17   0.0088   0.2120   -0.1480
H18   0.0587   0.2917   -0.0035
H19   0.2413   0.1289   0.0347
H20   0.2510   0.2097   -0.1164
H21   0.3050   -0.0059  -0.1814
H22   0.1395   0.0121   -0.2322
H23   0.0877   -0.1366  -0.0791

Relaxed:
atom  x (nm)   y (nm)   z (nm)
N1    -0.2869  -0.2029  0.0668
C2    -0.1617  -0.1560  0.0473
O3    -0.0960  -0.1836  -0.0518
C4    -0.1042  -0.0734  0.1620
N5    -0.0062  0.0205   0.1144
C6    -0.0517  0.1148   0.0266
O7    -0.1710  0.1369   0.0139
C8    0.0517   0.1941   -0.0503
C9    0.1926   0.1370   -0.0652
C10   0.2039   0.0062   -0.1430
O11   0.1758   -0.1084  -0.0639
H12   -0.3302  -0.2518  -0.0096
H13   -0.3465  -0.1593  0.1347
H14   -0.0567  -0.1421  0.2319
H15   -0.1839  -0.0205  0.2139
H16   0.0851   -0.0180  0.0943
H17   0.0077   0.2114   -0.1485
H18   0.0565   0.2918   -0.0017
H19   0.2401   0.1235   0.0323
H20   0.2521   0.2121   -0.1176
H21   0.3065   -0.0049  -0.1781
H22   0.1390   0.0090   -0.2310
H23   0.0840   -0.1363  -0.0773

**CC(=O)/N=C\N(C)C**

784.0 kJ/mol higher:
atom  x (nm)   y (nm)   z (nm)
C1    -0.1569  -0.0712  -0.2509
C2    -0.1268  0.0245   -0.1310
O3    -0.2173  -0.0151  -0.0439
N4    -0.0091  0.0812   -0.1226
C5    0.0606   0.1115   -0.0252
N6    0.0561   0.0397   0.0899
C7    0.0172   -0.1175  0.1136
C8    0.1399   0.0885   0.2164
H9    -0.1661  0.0174   -0.3466
H10   -0.0604  -0.1050  -0.2980
H11   -0.2416  -0.1253  -0.2289
H12   0.1206   0.1895   -0.0397
H13   0.0388   -0.1369  0.0144
H14   -0.0824  -0.0911  0.1405
H15   0.0810   -0.1596  0.1677
H16   0.2318   0.0221   0.2332
H17   0.0859   0.0976   0.2698
H18   0.1765   0.1909   0.1888

Relaxed:
atom  x (nm)   y (nm)   z (nm)
C1    -0.1480  -0.0656  -0.2557
C2    -0.1259  0.0047   -0.1243
O3    -0.2068  -0.0017  -0.0331
N4    -0.0136  0.0851   -0.1225
C5    0.0569   0.1085   -0.0170
N6    0.0747   0.0336   0.0929
C7    0.0199   -0.0996  0.1069
C8    0.1506   0.0856   0.2048
H9    -0.1593  0.0087   -0.3345
H10   -0.0609  -0.1260  -0.2809
H11   -0.2368  -0.1276  -0.2500
H12   0.1178   0.1986   -0.0168
H13   0.0219   -0.1499  0.0105
H14   -0.0833  -0.0973  0.1417
H15   0.0824   -0.1550  0.1768
H16   0.2326   0.0183   0.2297
H17   0.0867   0.0969   0.2925
H18   0.1912   0.1830   0.1790